## Geometry and vibrations, computed (isolated molecules, Å, at the energy minimum)

### COC(=O)CNC(=O)NC[N+](=O)[O-], C5H9N3O5

Harmonic vibrations (cm^-1): 17, 39, 48, 62, 79, 100, 144, 151, 172, 234, 275, 304, 331, 368, 429, 485, 540, 564, 593, 605, 684, 710, 763, 786, 894, 908, 997, 1030, 1031, 1104, 1156, 1186, 1220, 1238, 1244, 1254, 1281, 1306, 1358, 1402, 1416, 1464, 1484, 1499, 1500, 1508, 1527, 1572, 1631, 1776, 1796, 3059, 3071, 3098, 3125, 3156, 3189, 3202, 3609, 3619
Zero-point energy: 439.0 kJ/mol
Entropy at 298.15 K (vibrations below 60 cm^-1 counted as 60): 498.7 J/(mol K)
Rotational constants (GHz): 2.833, 0.266, 0.263

22
COC(=O)CNC(=O)NC[N+](=O)[O-] C5H9N3O5
C -1.006 0.817 -0.051
H -1.570 3.603 -2.896
H 0.486 -0.210 -1.085
C 0.313 -1.008 0.814
H 2.382 -3.552 1.270
C -2.453 3.067 -2.560
H -3.261 3.754 -2.341
C 1.777 -2.715 1.605
O -0.330 -1.053 1.845
N 1.325 -1.927 0.530
H 0.949 -3.052 2.217
H -2.750 2.350 -3.321
H 2.035 -1.611 -0.109
C -1.214 1.480 -1.388
N 2.685 -1.951 2.568
O -0.591 1.212 -2.385
O 2.987 -2.546 3.586
H -0.831 1.583 0.704
N 0.107 -0.088 -0.160
O -2.181 2.393 -1.323
O 3.061 -0.839 2.245
H -1.922 0.296 0.233

### COCNC(=O)NCC(C)C, C7H16N2O2

Harmonic vibrations (cm^-1): 28, 55, 64, 78, 96, 140, 198, 227, 242, 252, 267, 281, 355, 373, 396, 439, 495, 570, 582, 639, 714, 784, 808, 860, 926, 935, 969, 976, 1000, 1037, 1099, 1134, 1167, 1178, 1184, 1187, 1219, 1232, 1298, 1315, 1351, 1356, 1376, 1399, 1408, 1428, 1428, 1457, 1481, 1486, 1490, 1498, 1503, 1509, 1512, 1517, 1522, 1589, 1768, 3014, 3023, 3026, 3032, 3034, 3047, 3089, 3092, 3098, 3106, 3110, 3117, 3121, 3153, 3606, 3650
Zero-point energy: 629.2 kJ/mol
Entropy at 298.15 K (vibrations below 60 cm^-1 counted as 60): 478.4 J/(mol K)
Rotational constants (GHz): 1.649, 0.633, 0.535

27
COCNC(=O)NCC(C)C C7H16N2O2
H -0.933 1.663 -2.956
N -0.423 -0.368 -0.297
H -1.619 2.732 -0.822
H 1.202 0.369 -3.078
C 1.073 1.193 -2.378
H -1.758 -1.335 3.715
O -0.246 -0.567 2.619
H -0.166 -2.038 4.074
C -1.037 0.122 -1.515
C -0.826 -1.679 3.279
H -0.143 3.476 -1.439
H 1.641 0.954 -1.478
C -0.567 2.553 -1.047
H -0.054 2.327 -0.110
H -0.771 -0.062 0.597
H -1.023 -2.493 2.582
H -0.946 -0.668 -2.258
C -0.396 1.408 -2.038
C 0.401 -1.451 -0.310
O 0.699 -2.079 -1.311
H 1.676 -1.301 2.763
H -2.097 0.293 -1.324
N 0.883 -1.808 0.942
C 0.995 -0.871 2.025
H 1.503 2.094 -2.815
H 1.552 -2.556 0.894
H 1.379 0.092 1.688

### COCNC(=O)NCC1CC1, C7H14N2O2

Harmonic vibrations (cm^-1): 30, 46, 65, 81, 102, 141, 194, 213, 248, 271, 327, 379, 408, 433, 509, 585, 651, 707, 779, 785, 819, 842, 915, 931, 942, 976, 1038, 1052, 1072, 1082, 1131, 1141, 1171, 1176, 1187, 1192, 1204, 1226, 1232, 1282, 1302, 1348, 1367, 1430, 1441, 1461, 1474, 1483, 1498, 1508, 1516, 1522, 1525, 1567, 1768, 3010, 3011, 3035, 3084, 3104, 3108, 3141, 3150, 3151, 3168, 3230, 3244, 3577, 3663
Zero-point energy: 570.9 kJ/mol
Entropy at 298.15 K (vibrations below 60 cm^-1 counted as 60): 464.2 J/(mol K)
Rotational constants (GHz): 1.575, 0.614, 0.480

25
COCNC(=O)NCC1CC1 C7H14N2O2
H 1.076 -4.127 -0.473
C 0.888 -3.123 -0.865
N -0.536 0.199 0.561
H 0.900 -1.559 1.976
H -1.541 1.508 -0.751
C 0.998 2.394 -1.216
H 1.530 -2.947 -1.722
H -0.157 -3.047 -1.168
C 0.128 3.583 -0.910
H -0.782 3.697 -1.480
H 0.755 2.609 0.969
C -0.985 1.529 0.192
H 0.613 4.508 -0.639
C 0.198 2.441 0.057
H -1.618 -2.682 1.404
O 1.215 -2.143 0.103
H 0.548 -3.284 1.687
H 0.660 1.717 -1.989
C 0.455 -2.273 1.284
H 0.311 -0.134 0.124
H 2.068 2.517 -1.155
H -1.673 1.879 0.959
N -0.940 -2.011 1.090
C -1.462 -0.743 0.908
O -2.648 -0.507 1.056

### COCNC(=O)NCF, C4H9FN2O2

Harmonic vibrations (cm^-1): 47, 74, 97, 110, 144, 202, 240, 307, 366, 426, 487, 518, 630, 667, 713, 785, 882, 937, 1010, 1046, 1123, 1156, 1172, 1188, 1215, 1233, 1310, 1325, 1355, 1432, 1440, 1465, 1486, 1499, 1507, 1513, 1521, 1579, 1792, 3017, 3040, 3092, 3103, 3107, 3158, 3179, 3571, 3663
Zero-point energy: 388.4 kJ/mol
Entropy at 298.15 K (vibrations below 60 cm^-1 counted as 60): 413.8 J/(mol K)
Rotational constants (GHz): 2.416, 1.006, 0.828

18
COCNC(=O)NCF C4H9FN2O2
N 0.943 0.346 -1.004
F 0.220 1.721 -2.723
C 0.141 -1.077 1.224
O 1.359 2.169 0.319
H -2.191 0.099 0.778
N 0.368 0.342 1.233
H 0.285 -0.415 -1.091
H 1.626 0.322 -2.942
C 0.921 1.046 0.189
H 2.072 1.760 -1.955
H -0.085 -1.376 2.249
H 0.378 0.837 2.105
H -2.409 -1.368 1.762
O -0.895 -1.468 0.355
H -2.890 -1.364 0.051
C 1.303 1.032 -2.186
H 1.019 -1.616 0.870
C -2.165 -0.990 0.766

### CS(=O)(=O)CNC(=O)NCC#N, C5H9N3O3S

Harmonic vibrations (cm^-1): 30, 40, 54, 77, 89, 187, 200, 214, 235, 268, 305, 332, 351, 360, 425, 458, 489, 538, 570, 619, 694, 698, 785, 789, 882, 911, 965, 966, 1006, 1070, 1094, 1171, 1206, 1228, 1270, 1310, 1327, 1360, 1377, 1387, 1444, 1452, 1460, 1464, 1527, 1569, 1770, 2294, 3064, 3086, 3101, 3156, 3166, 3169, 3182, 3609, 3620
Zero-point energy: 415.5 kJ/mol
Entropy at 298.15 K (vibrations below 60 cm^-1 counted as 60): 479.8 J/(mol K)
Rotational constants (GHz): 1.535, 0.483, 0.430

21
CS(=O)(=O)CNC(=O)NCC#N C5H9N3O3S
N -0.640 0.135 1.360
H -0.370 -0.693 1.865
N -1.753 -1.264 -0.117
H 1.436 0.031 -0.832
H 1.655 1.808 -0.919
H -2.679 -0.738 -1.888
O 2.195 -0.287 1.842
H 3.067 0.736 -0.682
C -2.092 -1.561 -1.490
C -0.895 -1.735 -2.333
N 0.078 -1.873 -2.941
O -1.314 0.894 -0.680
C -1.223 -0.011 0.126
H 0.134 1.580 2.665
C 0.155 1.299 1.613
S 1.895 1.003 1.281
O 2.609 2.167 1.712
H -2.690 -2.467 -1.526
H -1.389 -2.030 0.424
H -0.190 2.124 0.997
C 2.009 0.882 -0.475

### CS(=O)(=O)CNC(=O)NCC(N)=O, C5H11N3O4S

Harmonic vibrations (cm^-1): 32, 34, 43, 50, 81, 148, 184, 192, 228, 258, 275, 301, 336, 350, 400, 428, 439, 459, 501, 523, 538, 569, 665, 694, 701, 760, 784, 789, 886, 897, 966, 972, 1003, 1048, 1090, 1144, 1172, 1212, 1235, 1266, 1304, 1330, 1360, 1361, 1378, 1409, 1441, 1451, 1459, 1474, 1523, 1584, 1631, 1733, 1771, 3066, 3082, 3089, 3160, 3165, 3172, 3186, 3547, 3604, 3638, 3710
Zero-point energy: 492.1 kJ/mol
Entropy at 298.15 K (vibrations below 60 cm^-1 counted as 60): 503.2 J/(mol K)
Rotational constants (GHz): 2.167, 0.283, 0.277

24
CS(=O)(=O)CNC(=O)NCC(N)=O C5H11N3O4S
H 0.620 1.380 -1.839
C 1.375 0.155 1.769
N 0.119 -2.086 -2.751
O 0.011 -0.738 -4.574
H 2.393 0.349 2.105
O 0.817 0.549 4.283
H -1.581 0.611 1.717
C 0.234 0.029 -0.364
H -0.041 -2.171 -1.759
H 1.267 1.651 0.340
C -0.910 0.094 -2.522
H -1.287 -0.685 2.916
O 0.388 2.386 2.655
H -1.269 0.880 -3.177
H 1.166 -0.910 1.806
C -0.214 -0.946 -3.397
O -0.297 -1.032 -0.056
C -1.270 0.385 2.732
N -0.032 0.682 -1.527
H -1.893 0.913 3.451
H -1.752 -0.358 -2.000
N 1.155 0.655 0.447
S 0.365 0.990 2.997
H 0.638 -2.783 -3.251